# Calculated conformers (gas phase, atoms numbered as in the SMILES, hydrogens last, ±0.004 eV)

## CC(C)(Br)Cc1ccccc1

| conformer | shape | relative energy (eV) |
| --- | --- | --- |
| 1 | C1-C2-C5-C6 -64°; C2-C5-C6-C7 90° | 0.000 |
| 2 | C1-C2-C5-C6 -176°; C2-C5-C6-C7 -90° | 0.018 |
| 3 | C1-C2-C5-C6 -66°; C2-C5-C6-C7 0° | 0.219 |

## CC(C)(C#N)CC(=O)O

| conformer | shape | relative energy (eV) |
| --- | --- | --- |
| 1 | C1-C2-C6-C7 -62°; C2-C6-C7-O8 -1°; C6-C7-O9-H18 -180° | 0.000 |
| 2 | C1-C2-C6-C7 -176°; C2-C6-C7-O8 -3°; C6-C7-O9-H18 -180° | 0.021 |
| 3 | C1-C2-C6-C7 59°; C2-C6-C7-O8 86°; C6-C7-O9-H18 179° | 0.087 |
| 4 | C1-C2-C6-C7 -50°; C2-C6-C7-O8 116°; C6-C7-O9-H18 3° | 0.158 |
| 5 | C1-C2-C6-C7 62°; C2-C6-C7-O8 1°; C6-C7-O9-H18 1° | 0.211 |

## CC(C)(C#N)CC1CC1

| conformer | shape | relative energy (eV) |
| --- | --- | --- |
| 1 | C1-C2-C6-C7 60°; C2-C6-C7-C8 -92° | 0.000 |
| 2 | C1-C2-C6-C7 -60°; C2-C6-C7-C8 160° | 0.038 |
| 3 | C1-C2-C6-C7 178°; C2-C6-C7-C8 65° | 0.206 |

## CC(C)(C#N)CCN

| conformer | shape | relative energy (eV) |
| --- | --- | --- |
| 1 | C1-C2-C6-C7 179°; C2-C6-C7-N8 -176°; C6-C7-N8-H19 -175° | 0.000 |
| 2 | C1-C2-C6-C7 179°; C2-C6-C7-N8 -175°; C6-C7-N8-H19 61° | 0.021 |
| 3 | C1-C2-C6-C7 169°; C2-C6-C7-N8 -86°; C6-C7-N8-H19 -170° | 0.036 |
| 4 | C1-C2-C6-C7 174°; C2-C6-C7-N8 66°; C6-C7-N8-H19 -63° | 0.038 |
| 5 | C1-C2-C6-C7 -62°; C2-C6-C7-N8 -180°; C6-C7-N8-H19 59° | 0.061 |

## CC(C)(C#N)CN

| conformer | shape | relative energy (eV) |
| --- | --- | --- |
| 1 | C1-C2-C6-N7 175°; C2-C6-N7-H16 -59° | 0.000 |
| 2 | C1-C2-C6-N7 61°; C2-C6-N7-H16 72° | 0.001 |
| 3 | C1-C2-C6-N7 64°; C2-C6-N7-H16 -156° | 0.038 |
| 4 | C1-C2-C6-N7 -62°; C2-C6-N7-H16 -61° | 0.057 |

## CC(C)(C#N)CO

| conformer | shape | relative energy (eV) |
| --- | --- | --- |
| 1 | C1-C2-C6-O7 178°; C2-C6-O7-H16 -69° | 0.000 |
| 2 | C1-C2-C6-O7 -61°; C2-C6-O7-H16 180° | 0.054 |
| 3 | C1-C2-C6-O7 -177°; C2-C6-O7-H16 -163° | 0.077 |
| 4 | C1-C2-C6-O7 -60°; C2-C6-O7-H16 74° | 0.096 |